Computed conformers (isolated molecules, atoms numbered as in the SMILES, hydrogens last, machine-learned potential, ±0.1 kcal/mol):

CC(=O)N/C=C/c1cccc(-c2cccs2)c1

conformer	shape	relative energy (kcal/mol)
1	C1-C2-N4-C5 -180°; C2-N4-C5-C6 -179°; C5-C6-C7-C8 12°; C10-C11-C12-C13 -26°	0.00
2	C1-C2-N4-C5 -178°; C2-N4-C5-C6 -179°; C5-C6-C7-C8 -166°; C10-C11-C12-C13 152°	0.01
3	C1-C2-N4-C5 -177°; C2-N4-C5-C6 178°; C5-C6-C7-C8 -12°; C10-C11-C12-C13 -153°	0.12
4	C1-C2-N4-C5 -180°; C2-N4-C5-C6 -178°; C5-C6-C7-C8 -165°; C10-C11-C12-C13 -27°	0.12
5	C1-C2-N4-C5 179°; C2-N4-C5-C6 -180°; C5-C6-C7-C8 -178°; C10-C11-C12-C13 30°	0.13

CC(=O)N/C=C\c1cccc(-c2cccs2)c1

conformer	shape	relative energy (kcal/mol)
1	C1-C2-N4-C5 -175°; C2-N4-C5-C6 -180°; C5-C6-C7-C8 -142°; C10-C11-C12-C13 -27°	0.00
2	C1-C2-N4-C5 -177°; C2-N4-C5-C6 180°; C5-C6-C7-C8 -139°; C10-C11-C12-C13 -152°	0.31
3	C1-C2-N4-C5 -174°; C2-N4-C5-C6 178°; C5-C6-C7-C8 -139°; C10-C11-C12-C13 156°	0.46
4	C1-C2-N4-C5 -174°; C2-N4-C5-C6 179°; C5-C6-C7-C8 42°; C10-C11-C12-C13 25°	0.61
5	C1-C2-N4-C5 173°; C2-N4-C5-C6 -178°; C5-C6-C7-C8 -44°; C10-C11-C12-C13 -157°	0.65

CC(=O)N/C=C/c1cccc(C(N)=O)c1

conformer	shape	relative energy (kcal/mol)
1	C1-C2-N4-C5 -177°; C2-N4-C5-C6 179°; C5-C6-C7-C8 -3°; C10-C11-C12-N13 -18°; C11-C12-N13-H25 -172°	0.00
2	C1-C2-N4-C5 -178°; C2-N4-C5-C6 179°; C5-C6-C7-C8 167°; C10-C11-C12-N13 -162°; C11-C12-N13-H25 172°	0.20
3	C1-C2-N4-C5 -178°; C2-N4-C5-C6 -179°; C5-C6-C7-C8 14°; C10-C11-C12-N13 -160°; C11-C12-N13-H25 171°	0.46
4	C1-C2-N4-C5 178°; C2-N4-C5-C6 -178°; C5-C6-C7-C8 13°; C10-C11-C12-N13 -161°; C11-C12-N13-H25 171°	0.48
5	C1-C2-N4-C5 -1°; C2-N4-C5-C6 -177°; C5-C6-C7-C8 -165°; C10-C11-C12-N13 -17°; C11-C12-N13-H25 -172°	1.24

CC(=O)N/C=C\c1cccc(C(N)=O)c1

conformer	shape	relative energy (kcal/mol)
1	C1-C2-N4-C5 -176°; C2-N4-C5-C6 180°; C5-C6-C7-C8 -145°; C10-C11-C12-N13 -22°; C11-C12-N13-H25 -173°	0.00
2	C1-C2-N4-C5 -177°; C2-N4-C5-C6 180°; C5-C6-C7-C8 -138°; C10-C11-C12-N13 -158°; C11-C12-N13-H25 171°	1.10
3	C1-C2-N4-C5 173°; C2-N4-C5-C6 -178°; C5-C6-C7-C8 -42°; C10-C11-C12-N13 -160°; C11-C12-N13-H25 172°	1.39
4	C1-C2-N4-C5 -174°; C2-N4-C5-C6 179°; C5-C6-C7-C8 43°; C10-C11-C12-N13 -162°; C11-C12-N13-H25 172°	1.42

CC(=O)N/C=C/c1cccc(C2CCC2)c1

conformer	shape	relative energy (kcal/mol)
1	C1-C2-N4-C5 -179°; C2-N4-C5-C6 179°; C5-C6-C7-C8 173°; C10-C11-C12-C13 52°	0.00
2	C1-C2-N4-C5 -180°; C2-N4-C5-C6 -178°; C5-C6-C7-C8 -169°; C10-C11-C12-C13 -124°	0.02
3	C1-C2-N4-C5 -179°; C2-N4-C5-C6 -179°; C5-C6-C7-C8 9°; C10-C11-C12-C13 53°	0.13
4	C1-C2-N4-C5 177°; C2-N4-C5-C6 -177°; C5-C6-C7-C8 7°; C10-C11-C12-C13 131°	0.15
5	C1-C2-N4-C5 -177°; C2-N4-C5-C6 178°; C5-C6-C7-C8 -9°; C10-C11-C12-C13 -147°	0.27

CC(=O)N/C=C\c1cccc(C2CCC2)c1

conformer	shape	relative energy (kcal/mol)
1	C1-C2-N4-C5 -174°; C2-N4-C5-C6 180°; C5-C6-C7-C8 -139°; C10-C11-C12-C13 149°	0.00
2	C1-C2-N4-C5 -173°; C2-N4-C5-C6 178°; C5-C6-C7-C8 -138°; C10-C11-C12-C13 -50°	0.06
3	C1-C2-N4-C5 174°; C2-N4-C5-C6 180°; C5-C6-C7-C8 -42°; C10-C11-C12-C13 54°	0.10
4	C1-C2-N4-C5 173°; C2-N4-C5-C6 -178°; C5-C6-C7-C8 -42°; C10-C11-C12-C13 -142°	0.20